Heats of reaction (calculated, isolated molecules, 298.15 K, machine-learned potential, ±0.03 eV)

{"reaction": "NCC1CC(CN)C(=O)O1 + ClCl → NCC1CC(C(N)Cl)C(=O)O1 + Cl", "reaction_enthalpy_ev": -1.422, "delta_g_ev": -1.386}
{"reaction": "NCC1CC(CO)OC1=O + ClCl → NCC1(Cl)CC(CO)OC1=O + Cl", "reaction_enthalpy_ev": -1.290, "delta_g_ev": -1.250}